# Calculated vibrations of CC(C)c1cc(/N=N/c2csnn2)cc(C(C)(C)C)c1, C15H20N4S (gas phase, harmonic)

Vibrational wavenumbers, cm⁻¹: 19, 26, 34, 45, 51, 96, 123, 124, 136, 167, 226, 232, 236, 252, 260, 266, 277, 304, 317, 319, 338, 348, 355, 376, 400, 438, 490, 524, 537, 538, 556, 592, 621, 624, 646, 702, 721, 757, 798, 811, 851, 883, 907, 910, 920, 931, 938, 947, 948, 957, 963, 975, 988, 1010, 1016, 1050, 1054, 1102, 1136, 1139, 1141, 1172, 1195, 1243, 1246, 1248, 1287, 1309, 1323, 1344, 1351, 1356, 1372, 1400, 1402, 1403, 1422, 1430, 1463, 1473, 1486, 1488, 1490, 1492, 1497, 1498, 1510, 1511, 1513, 1516, 1527, 1532, 1633, 1651, 3028, 3029, 3032, 3033, 3033, 3034, 3104, 3104, 3107, 3110, 3111, 3112, 3114, 3115, 3117, 3117, 3192, 3192, 3206, 3275
Zero-point energy: 206.4 kcal/mol
Entropy at 298.15 K (vibrations below 60 cm^-1 counted as 60): 612.6 J/(mol K)
Rotational constants (GHz): 0.434, 0.147, 0.115